Conformers of C[Si](C)(C)c1cccnc1CO (computed, isolated molecules, atoms numbered as in the SMILES, hydrogens last, from a machine-learned potential, ±0.004 eV):

| conformer | shape | relative energy (eV) |
| --- | --- | --- |
| 1 | C1-Si2-C5-C6 107°; N9-C10-C11-O12 -14°; C10-C11-O12-H27 13°; hydrogen bond O12-H···N9 1.96 Å | 0.000 |
| 2 | C1-Si2-C5-C6 -180°; N9-C10-C11-O12 0°; C10-C11-O12-H27 0°; hydrogen bond O12-H···N9 1.93 Å | 0.063 |